Calculated enthalpies of isomers of C12H22N2O2Si (gas phase, 298.15 K, ±0.3 kcal/mol):

isomer	relative enthalpy (kcal/mol)
CC(C)(C)Nc1cc([Si](C)(C)C/C=N/O)co1	0.7
CC(C)(C)Nc1cc([Si](C)(C)C/C=N\O)co1	0.0